## Geometry, computed (gas phase, Å, at the energy minimum)

28
C13H14O
C -3.06 -1.45 -2.07
C -0.80 -0.42 -0.48
C 3.61 3.47 2.16
H -1.30 0.21 -1.21
C 1.96 0.24 2.02
H 3.95 3.57 1.13
C 0.97 -0.41 1.32
H -3.02 -2.65 -3.80
C -3.39 -1.75 -3.33
C -1.19 -1.71 -0.39
C 0.25 0.23 0.30
H 2.76 4.14 2.33
H 0.03 2.07 -0.76
C 1.57 2.23 0.71
H 1.79 3.26 0.46
H -3.41 -0.52 -1.63
C -2.24 -2.32 -1.20
C 2.27 1.58 1.72
O 3.26 2.13 2.46
H -0.70 -2.38 0.31
H 0.75 -1.44 1.57
H 2.51 -0.25 2.80
C -2.45 -3.64 -1.15
C 0.57 1.55 0.02
H -4.02 -1.09 -3.91
H -1.84 -4.28 -0.53
H -3.25 -4.10 -1.71
H 4.41 3.73 2.84

Structure: C=CC(=C)/C=C/c1ccc(OC)cc1

28
C13H14O
H 2.84 0.07 0.66
H -2.75 1.64 -3.15
C 0.17 -1.10 2.38
H -1.77 -1.42 1.55
C -0.42 -0.62 0.09
C 0.65 -1.58 4.64
C -1.09 2.36 -1.26
H 0.10 -1.93 5.51
H 1.47 -2.27 4.43
C -1.80 1.14 -3.24
H 2.23 -0.71 2.90
C 0.88 -0.18 -0.18
O -0.28 -1.55 3.57
H 1.05 -0.59 4.84
H 2.33 0.07 -1.77
C 0.59 0.98 -2.41
C -0.78 1.51 -2.25
C -0.77 -1.07 1.34
H -2.40 -0.02 -4.89
H -0.68 -0.32 -4.29
C 1.31 0.30 -1.51
C 1.47 -0.69 2.13
H -1.16 -0.62 -0.70
C 1.82 -0.24 0.85
H -0.35 2.66 -0.52
H -2.09 2.77 -1.16
C -1.62 0.22 -4.19
H 1.06 1.19 -3.36

Structure: C=CC(=C)/C=C\c1ccc(OC)cc1

37
C12H14ClFN7OP
H -1.77 -0.51 -4.81
C 1.89 3.16 1.19
F 2.79 -3.98 2.63
N 0.80 -2.36 -2.38
N 1.52 -2.31 0.01
O 0.45 0.73 2.18
H -1.81 2.78 0.62
H 1.88 4.25 1.13
P 0.55 2.53 0.11
C -0.89 3.19 1.02
C 2.47 -1.70 1.89
H -0.30 0.36 -1.87
H 2.87 2.84 0.83
H -2.72 -2.05 -3.03
N 1.82 -3.50 0.63
C -0.75 0.08 0.22
C 1.90 -1.20 0.74
C -0.98 -0.04 -1.14
H 2.51 0.66 0.46
H -0.65 -1.18 -3.84
H 1.75 2.85 2.22
H -0.36 0.25 2.41
N -2.99 -1.21 -0.61
C 0.49 0.76 0.78
C 1.14 -2.33 -1.27
C 2.38 -3.11 1.75
H -3.39 -1.39 1.40
H -0.82 2.96 2.09
H -3.39 -0.44 -3.18
N 1.69 0.09 0.26
N -1.43 -0.53 -3.86
N -1.60 -0.39 1.14
C -2.47 -0.98 -2.96
H -0.92 4.27 0.88
Cl 3.15 -0.84 3.18
C -2.13 -0.72 -1.52
C -2.69 -1.01 0.66

Structure: CP(C)[C@](O)(Nc1c(Cl)c(F)nn1C#N)c1cc(CN)ncn1

20
C4H11NO2S2
C 0.26 0.87 -0.08
H 0.17 0.79 -1.16
S 1.85 1.70 0.28
C 0.23 -0.52 0.52
H 0.09 -0.49 1.60
H -0.86 2.56 -0.03
H -3.28 -1.75 0.02
H -2.55 -1.16 1.53
O -0.74 -2.91 0.35
H 1.15 -1.06 0.31
H 3.05 -0.26 -0.52
O -0.99 -1.40 -1.60
N -0.85 1.66 0.42
C 2.95 0.78 -0.82
S -1.00 -1.61 -0.18
H -2.73 -0.05 0.13
H 3.92 1.26 -0.76
C -2.55 -1.07 0.44
H 2.59 0.84 -1.85
H -0.73 1.82 1.42

Structure: CS[C@H](N)CS(C)(=O)=O

22
C8H7F3N2O2
C -1.53 -1.49 -0.70
H -2.38 -0.42 1.58
F 4.39 -0.30 -0.88
C -1.44 0.04 1.30
C 3.16 -0.24 -0.41
N 0.52 -0.53 0.01
F 2.77 1.03 -0.42
C -1.75 1.47 0.84
H -2.60 -1.62 -0.58
O 2.40 -1.02 -1.24
C -0.63 2.47 0.98
N 0.48 -1.94 -1.91
C 1.06 -1.16 -1.01
C -0.83 -2.09 -1.74
H 0.29 2.05 0.59
H -0.48 2.67 2.04
F 3.16 -0.67 0.84
H -1.33 -2.73 -2.46
H -0.75 0.06 2.15
O -2.83 1.74 0.37
H -0.89 3.39 0.47
C -0.80 -0.70 0.17

Structure: CC(=O)Cc1ccnc(OC(F)(F)F)n1

38
C16H17F3N2
H 4.48 1.11 0.58
C -0.39 -1.42 -1.69
C 1.23 1.19 1.48
H -0.16 -1.09 -2.71
F -0.59 1.15 -3.14
C -2.43 0.53 -0.89
H -0.67 -0.64 2.63
C -0.05 -0.29 -0.70
C 1.30 0.21 2.48
C -0.05 1.93 1.26
H 0.37 -0.94 4.02
C 2.39 1.53 0.79
C 3.57 0.87 1.10
H -0.25 2.67 2.03
C 0.47 -2.57 -1.40
H 1.00 -0.02 -0.81
C 1.17 -3.51 -1.11
C 0.10 -0.20 3.27
H -3.03 1.42 -1.08
H 2.63 -1.16 3.44
H -0.36 0.65 3.77
C -0.56 1.83 -1.99
F -1.36 2.88 -2.13
H -0.17 -0.70 0.30
C 2.54 -0.39 2.69
H -3.79 -0.84 -1.81
H -2.08 -2.19 -0.62
C -1.87 -1.80 -1.62
H 2.37 2.29 0.03
C -2.73 -0.58 -1.89
F 0.69 2.29 -1.85
C -0.95 0.95 -0.79
N 3.66 -0.08 2.03
N -0.93 1.88 0.34
H -2.70 0.18 0.11
H -2.57 -0.23 -2.91
H -2.07 -2.60 -2.33
H 1.80 -4.34 -0.88

Structure: C#C[C@H]1CCC[C@](/N=C\c2ccncc2C)(C(F)(F)F)C1